Deprotonation enthalpies (calculated, gas phase, 298.15 K, from a machine-learned potential, ±2 kJ/mol)

**CC(C)c1nc(S(C)(=O)=O)c[nH]1**

ion formed: atom | deprotonation enthalpy (kJ/mol)
CC(C)c1nc(S(C)(=O)=O)c[n-]1: N | 1383
[CH2-]S(=O)(=O)c1c[nH]c(C(C)C)n1: C | 1549

**OB(O)c1sccc1F**

[O-]B(O)c1sccc1F: O | 1454

**N#CC1CCC(C2CC2)CC1**

N#C[C-]1CCC(C2CC2)CC1: C | 1565

**CC(=O)c1cc(S)cc(-c2ccccc2)n1**

CC(=O)c1cc([S-])cc(-c2ccccc2)n1: S | 1364
[CH2-]C(=O)c1cc(S)cc(-c2ccccc2)n1: C | 1497